A distorted molecule, calculated positions (Å) and forces (eV/Å, ±0.009). Atoms in the order of the SMILES, hydrogens last

CSC[C@@H](F)Cl

Energy above the relaxed shape: 0.229 eV

Positions:
C1 1.580 -1.111 -0.013
S2 1.263 0.550 0.704
C3 -0.538 0.557 0.703
C4 -1.129 0.822 -0.659
F5 -0.846 -0.206 -1.510
Cl6 -2.900 0.966 -0.540
H7 1.327 -1.198 -0.974
H8 1.080 -1.848 0.666
H9 2.674 -1.255 0.181
H10 -0.926 -0.384 1.091
H11 -0.844 1.358 1.374
H12 -0.763 1.742 -1.105

Forces:
C1 1.666 0.082 5.389
S2 -0.050 -0.454 -0.447
C3 -0.004 0.052 0.030
C4 -0.003 0.038 0.003
F5 -0.001 -0.011 -0.004
Cl6 0.002 -0.005 0.001
H7 -0.948 -0.294 -3.571
H8 0.223 0.516 -0.879
H9 -0.872 0.090 -0.527
H10 -0.003 -0.011 0.001
H11 -0.012 0.003 -0.002
H12 0.004 -0.007 0.004